Calculated conformers (isolated molecules, atoms numbered as in the SMILES, hydrogens last, ±0.1 kcal/mol):

CO[C@@H]1C[C@@H](OCC(C)C)CC[C@H]2CC[C@H]21

conformer: shape | ΔE (kcal/mol)
1: C1-O2-C3-C4 -85°; C4-C5-O6-C7 -168°; C5-O6-C7-C8 173°; O6-C7-C8-C9 -176° | 0.00
2: C1-O2-C3-C4 -170°; C4-C5-O6-C7 -62°; C5-O6-C7-C8 -171°; O6-C7-C8-C9 -175° | 0.10
3: C1-O2-C3-C4 -169°; C4-C5-O6-C7 -65°; C5-O6-C7-C8 -180°; O6-C7-C8-C9 61° | 0.11
4: C1-O2-C3-C4 -84°; C4-C5-O6-C7 -168°; C5-O6-C7-C8 170°; O6-C7-C8-C9 62° | 0.23
5: C1-O2-C3-C4 -170°; C4-C5-O6-C7 -167°; C5-O6-C7-C8 164°; O6-C7-C8-C9 -63° | 0.90

CO[C@@H]1C[C@@H]([C@H](O)c2nnc[nH]2)[C@@H](OCOC2CCCCC2)C1

1: C1-O2-C3-C4 -76°; C4-C5-C6-O7 -67°; C5-C6-O7-H32 -115°; C5-C6-C8-N9 111°; C5-C13-O14-C15 163°; O16 on C17 equatorial; hydrogen bond O7-H···N9 2.11 Å; hydrogen bond N12-H···O14 2.18 Å | 0.00
2: C1-O2-C3-C4 -72°; C4-C5-C6-O7 50°; C5-C6-O7-H32 52°; C5-C6-C8-N9 -44°; C5-C13-O14-C15 -162°; O16 on C17 equatorial; hydrogen bond O7-H···O14 1.91 Å | 1.43
3: C1-O2-C3-C4 -172°; C4-C5-C6-O7 170°; C5-C6-O7-H32 175°; C5-C6-C8-N9 -132°; C5-C13-O14-C15 -164°; O16 on C17 equatorial; hydrogen bond N12-H···O14 1.90 Å | 2.70
4: C1-O2-C3-C4 55°; C4-C5-C6-O7 172°; C5-C6-O7-H32 172°; C5-C6-C8-N9 -141°; C5-C13-O14-C15 -179°; O16 on C17 equatorial; hydrogen bond N12-H···O14 1.84 Å | 3.71
5: C1-O2-C3-C4 59°; C4-C5-C6-O7 172°; C5-C6-O7-H32 172°; C5-C6-C8-N9 -141°; C5-C13-O14-C15 -179°; O16 on C17 equatorial; hydrogen bond N12-H···O14 1.85 Å | 3.73

CO[C@@H]1C[C@@H]([C@H](O)c2nnc[nH]2)[C@H](OCOC2CCCCC2)C1

1: C1-O2-C3-C4 -172°; C4-C5-C6-O7 -170°; C5-C6-O7-H32 -37°; C5-C6-C8-N9 -31°; C5-C13-O14-C15 -175°; O16 on C17 equatorial; hydrogen bond O7-H···O14 1.99 Å | 0.00
2: C1-O2-C3-C4 -69°; C4-C5-C6-O7 -51°; C5-C6-O7-H32 -145°; C5-C6-C8-N9 145°; C5-C13-O14-C15 -48°; O16 on C17 equatorial; hydrogen bond O7-H···N9 2.08 Å; hydrogen bond N12-H···O14 1.97 Å | 4.54
3: C1-O2-C3-C4 -170°; C4-C5-C6-O7 -40°; C5-C6-O7-H32 -148°; C5-C6-C8-N9 149°; C5-C13-O14-C15 155°; O16 on C17 equatorial; hydrogen bond O7-H···N9 2.13 Å; hydrogen bond N12-H···O14 1.89 Å | 4.83
4: C1-O2-C3-C4 -80°; C4-C5-C6-O7 58°; C5-C6-O7-H32 -124°; C5-C6-C8-N9 122°; C5-C13-O14-C15 154°; O16 on C17 equatorial; hydrogen bond O7-H···N9 2.07 Å | 5.72
5: C1-O2-C3-C4 -70°; C4-C5-C6-O7 55°; C5-C6-O7-H32 -124°; C5-C6-C8-N9 119°; C5-C13-O14-C15 167°; O16 on C17 equatorial; hydrogen bond O7-H···N9 2.07 Å | 6.51

CO[C@@H]1C[C@H](P(C)C)[C@@H]1Cl

1: C1-O2-C3-C4 178°; C4-C5-P6-C7 -178° | 0.00
2: C1-O2-C3-C4 179°; C4-C5-P6-C7 74° | 0.17
3: C1-O2-C3-C4 -70°; C4-C5-P6-C7 -177° | 1.54
4: C1-O2-C3-C4 -169°; C4-C5-P6-C7 63° | 1.74
5: C1-O2-C3-C4 179°; C4-C5-P6-C7 -54° | 1.85

CO[C@@H]1C[C@@H](P(C)C)C[C@@H]1C(=O)O[C@@H]1CCCO1

1: C1-O2-C3-C4 -168°; C4-C5-P6-C7 -175°; C9-C10-C11-O12 -24°; C10-C11-O13-C14 177°; C11-O13-C14-C15 -142° | 0.00
2: C1-O2-C3-C4 -80°; C4-C5-P6-C7 -47°; C9-C10-C11-O12 7°; C10-C11-O13-C14 178°; C11-O13-C14-C15 -79° | 0.59
3: C1-O2-C3-C4 -86°; C4-C5-P6-C7 -167°; C9-C10-C11-O12 -171°; C10-C11-O13-C14 -178°; C11-O13-C14-C15 -83° | 0.78
4: C1-O2-C3-C4 -67°; C4-C5-P6-C7 -57°; C9-C10-C11-O12 -33°; C10-C11-O13-C14 172°; C11-O13-C14-C15 -78° | 0.95
5: C1-O2-C3-C4 -162°; C4-C5-P6-C7 -169°; C9-C10-C11-O12 -11°; C10-C11-O13-C14 -178°; C11-O13-C14-C15 -163° | 0.97

CO[C@@H]1C[C@@H](P(C)C)C[C@H]1C(=O)O[C@@H]1CCCO1

1: C1-O2-C3-C4 -170°; C4-C5-P6-C7 -175°; C9-C10-C11-O12 34°; C10-C11-O13-C14 -174°; C11-O13-C14-C15 -84° | 0.00
2: C1-O2-C3-C4 -75°; C4-C5-P6-C7 -55°; C9-C10-C11-O12 16°; C10-C11-O13-C14 -170°; C11-O13-C14-C15 -165° | 0.82
3: C1-O2-C3-C4 -82°; C4-C5-P6-C7 -174°; C9-C10-C11-O12 -2°; C10-C11-O13-C14 -179°; C11-O13-C14-C15 -86° | 0.96
4: C1-O2-C3-C4 -76°; C4-C5-P6-C7 68°; C9-C10-C11-O12 19°; C10-C11-O13-C14 -176°; C11-O13-C14-C15 -84° | 1.21
5: C1-O2-C3-C4 -76°; C4-C5-P6-C7 70°; C9-C10-C11-O12 -8°; C10-C11-O13-C14 -178°; C11-O13-C14-C15 -86° | 1.33